**Computed geometry (isolated molecules, Å, at the energy minimum)**

27
C13H7N5O2
C 1.603 1.847 2.548
N -0.838 1.406 -3.446
C 1.845 -0.612 1.213
C -1.787 -3.801 -2.746
C 2.869 -0.132 1.987
H 1.937 -1.563 0.712
H -2.601 2.142 0.673
C -0.460 -1.575 -0.429
N -1.919 0.989 -3.910
N -0.274 0.533 -2.552
C -1.140 -0.433 -2.495
C -1.439 -2.756 -2.266
C -0.672 2.108 1.601
H -0.797 3.055 2.107
H 3.568 1.463 3.266
C -0.456 -0.256 0.279
N -1.564 0.438 0.136
C 0.528 1.380 1.754
C 2.748 1.105 2.661
H -2.097 -4.724 -3.167
C 0.649 0.138 1.081
C -1.671 1.609 0.807
O -2.180 -0.274 -3.288
H 1.504 2.796 3.057
N -1.050 -1.572 -1.724
H 3.780 -0.704 2.085
O -0.085 -2.607 0.055

Structure: C#CN(C(=O)c1nccc2ccccc12)c1nnno1